Distorted molecules: calculated forces (eV/Å, ±0.009) and positions (Å); atoms in the order of the SMILES, hydrogens last

Cc1ccc([C@@H]2CO2)[nH]1:

Energy above the relaxed shape: 0.28 eV

{"atoms": ["C", "C", "C", "C", "C", "C", "C", "O", "N", "H", "H", "H", "H", "H", "H", "H", "H", "H"],
 "forces": [[0.01, 0.02, 0.03], [-0.09, -0.04, 0.02], [-0.03, -0.02, -0.05], [-0.03, 0.0, -0.11], [0.18, -0.09, 1.2], [0.66, 3.07, -5.82], [-0.09, -1.15, 0.47], [-0.57, -0.18, 0.66], [0.19, 0.11, 0.26], [-0.01, -0.01, 0.01], [0.0, 0.02, -0.01], [0.01, 0.0, 0.0], [0.0, 0.01, 0.0], [0.0, 0.0, 0.01], [-0.19, -1.68, 3.36], [0.12, 0.1, -0.03], [-0.19, -0.14, 0.01], [0.01, 0.0, 0.0]],
 "positions": [[-0.34, -0.6, -2.75], [-0.54, -0.59, -1.28], [-1.53, -1.14, -0.49], [-1.19, -0.88, 0.87], [-0.02, -0.18, 0.87], [0.77, 0.37, 2.04], [1.19, 1.81, 1.94], [2.12, 0.77, 1.61], [0.36, 0.01, -0.43], [-1.23, -1.0, -3.24], [-0.16, 0.4, -3.14], [0.5, -1.23, -3.04], [-2.39, -1.67, -0.86], [-1.76, -1.17, 1.74], [0.67, -0.08, 2.93], [1.4, 2.33, 2.87], [0.89, 2.43, 1.11], [1.25, 0.39, -0.69]]}

Bond to hydrogen, length, relaxed length, force on H away from its neighbour:
C1–H10 1.09 1.09 0.01
C1–H11 1.09 1.09 0.02
C1–H12 1.09 1.09 0.01
C3–H13 1.08 1.08 0.00
C4–H14 1.08 1.08 0.01
C6–H15 1.00 1.09 3.76
C7–H16 1.09 1.09 0.05
C7–H17 1.08 1.08 -0.04
N9–H18 1.00 1.00 0.01

C[Si](C)(C)/C=C\C=C\B(O)O:

Energy above the relaxed shape: 4.50 eV

{"atoms": ["C", "Si", "C", "C", "C", "C", "C", "C", "B", "O", "O", "H", "H", "H", "H", "H", "H", "H", "H", "H", "H", "H", "H", "H", "H", "H"],
 "forces": [[-4.43, -1.53, 6.22], [-1.18, 0.84, -2.13], [0.3, -3.3, -0.53], [-0.56, -3.72, -1.43], [-2.31, 2.61, -1.48], [8.97, 2.27, -3.94], [2.42, 5.15, -4.33], [-1.65, -6.82, 6.71], [-1.58, 3.11, -3.21], [0.38, 2.02, -2.52], [4.31, 3.99, -5.99], [1.07, -0.11, -0.63], [0.08, -0.01, -2.95], [3.38, 1.82, -2.03], [-0.69, 0.84, 0.27], [-0.77, 2.93, 1.08], [1.59, -0.7, 0.32], [0.23, 2.24, 0.44], [0.44, 0.48, -0.59], [0.18, 0.37, 1.64], [0.16, -1.77, 1.72], [-5.89, -5.33, 5.18], [-0.77, -1.98, 1.95], [1.11, 1.83, -1.88], [0.8, -1.4, 1.87], [-5.59, -3.84, 6.25]],
 "positions": [[1.91, 1.35, 0.43], [1.74, -0.51, 0.32], [1.43, -0.8, -1.58], [3.33, -1.27, 0.82], [0.31, -1.25, 1.28], [-1.07, -0.92, 1.25], [-1.61, -0.07, 0.32], [-2.83, 0.4, 0.08], [-3.39, 1.43, -0.69], [-2.57, 2.15, -1.47], [-4.7, 1.71, -0.79], [0.95, 1.9, 0.28], [2.02, 1.46, 1.67], [2.77, 1.58, 0.01], [2.34, -0.58, -2.17], [1.46, -2.02, -1.89], [0.46, -0.32, -1.96], [3.18, -2.45, 0.61], [4.15, -1.04, 0.19], [3.68, -1.25, 1.8], [0.64, -2.02, 1.88], [-1.62, -1.48, 1.73], [-0.9, 0.6, -0.42], [-3.57, -0.25, 0.84], [-3.02, 2.75, -2.16], [-5.21, 1.38, -0.2]]}

Bond to hydrogen, length, relaxed length, force on H away from its neighbour:
C1–H12 1.12 1.08 -0.89
C1–H13 1.25 1.08 -2.92
C1–H14 0.98 1.09 4.24
C3–H15 1.11 1.09 -0.54
C3–H16 1.26 1.09 -3.12
C3–H17 1.15 1.09 -1.74
C4–H18 1.21 1.10 -2.29
C4–H19 1.06 1.09 0.80
C4–H20 1.04 1.10 1.61
C5–H21 1.03 1.09 2.38
C6–H22 0.92 1.08 9.47
C7–H23 1.22 1.08 -2.71
C8–H24 1.24 1.09 -2.76
O10–H25 1.02 0.96 -2.44
O11–H26 0.85 0.96 9.22

CCC[C@@H](CC=O)C(C)(C)C:

Energy above the relaxed shape: 0.59 eV

{"atoms": ["C", "C", "C", "C", "C", "C", "O", "C", "C", "C", "C", "H", "H", "H", "H", "H", "H", "H", "H", "H", "H", "H", "H", "H", "H", "H", "H", "H", "H", "H", "H"],
 "forces": [[0.87, -2.14, 0.42], [-1.97, 1.05, 1.4], [0.25, -0.51, -0.6], [0.65, 0.2, -0.46], [1.86, 0.67, 0.07], [1.15, -0.73, -1.55], [-0.82, -0.5, 0.2], [1.85, 1.35, -1.75], [0.35, -1.81, 0.23], [-1.6, -1.42, -0.19], [-3.96, -2.49, 0.47], [-0.23, -0.01, 0.28], [0.01, 1.15, -1.04], [-0.35, 0.29, -0.1], [0.37, -0.05, -0.03], [0.91, -0.02, -0.37], [0.0, 0.04, 0.43], [0.02, 0.16, -0.27], [-0.73, -0.46, 0.49], [-0.53, -0.41, 0.66], [-0.76, 0.36, -0.43], [-0.84, 0.83, 1.15], [0.28, 0.47, 0.49], [-0.43, 0.39, -0.27], [-0.69, 0.22, 0.4], [0.88, 0.88, -0.02], [-0.01, 0.31, 0.52], [0.22, 0.14, 0.11], [0.61, -0.68, 0.58], [0.37, 0.18, 0.06], [2.26, 2.53, -0.86]],
 "positions": [[-1.7, 0.5, -3.32], [-0.76, 0.88, -2.2], [-0.66, -0.16, -1.09], [0.15, 0.31, 0.13], [-0.74, 1.23, 0.97], [-0.01, 2.43, 1.59], [1.11, 2.82, 1.3], [0.74, -0.87, 0.97], [-0.28, -1.89, 1.28], [1.88, -1.5, 0.1], [1.47, -0.3, 2.21], [-2.7, 0.27, -2.97], [-1.78, 1.23, -4.07], [-1.3, -0.42, -3.77], [-1.22, 1.79, -1.75], [0.19, 1.19, -2.54], [-0.21, -1.04, -1.58], [-1.65, -0.48, -0.74], [1.01, 0.91, -0.26], [-1.21, 0.7, 1.77], [-1.51, 1.66, 0.37], [-0.6, 3.0, 2.26], [-0.71, -2.39, 0.38], [0.21, -2.7, 1.87], [-1.07, -1.5, 1.88], [2.61, -0.8, -0.19], [1.5, -1.95, -0.84], [2.32, -2.34, 0.64], [1.93, -1.13, 2.7], [0.7, 0.07, 2.9], [2.14, 0.41, 2.0]]}

Bond to hydrogen, length, relaxed length, force on H away from its neighbour:
C1–H12 1.08 1.08 0.30
C1–H13 1.05 1.09 1.54
C1–H14 1.10 1.10 -0.33
C2–H15 1.11 1.10 -0.21
C2–H16 1.06 1.10 0.93
C3–H17 1.10 1.09 -0.22
C3–H18 1.10 1.10 -0.15
C4–H19 1.12 1.09 -0.98
C5–H20 1.07 1.09 0.93
C5–H21 1.07 1.10 0.94
C6–H22 1.06 1.11 1.64
C9–H23 1.12 1.08 -0.71
C9–H24 1.12 1.09 -0.61
C9–H25 1.07 1.09 0.82
C10–H26 1.05 1.09 1.20
C10–H27 1.11 1.08 -0.56
C10–H28 1.09 1.09 0.04
C11–H29 1.07 1.09 1.06
C11–H30 1.10 1.09 -0.16
C11–H31 1.00 1.09 3.50

CC(C)(C)[C@@H]1C=C1c1ccc(C(F)(F)F)cc1:

Energy above the relaxed shape: 9.39 eV

{"atoms": ["C", "C", "C", "C", "C", "C", "C", "C", "C", "C", "C", "C", "F", "F", "F", "C", "C", "H", "H", "H", "H", "H", "H", "H", "H", "H", "H", "H", "H", "H", "H", "H"],
 "forces": [[-3.39, -3.29, 3.03], [-5.55, -1.74, 3.3], [2.69, 10.33, -6.82], [-7.31, -0.5, -3.88], [9.72, 0.74, -0.3], [-0.95, -4.69, 10.99], [-0.82, -4.02, -15.29], [-1.64, -1.38, 4.38], [0.65, -3.03, 4.11], [0.44, -0.76, 4.62], [-2.12, -9.73, -4.62], [-3.27, 4.61, -2.27], [1.03, -1.14, 0.11], [-0.56, -1.66, 1.34], [2.81, -0.29, 0.83], [3.92, 10.83, 1.91], [-0.24, 8.98, -5.73], [-1.13, -1.27, -1.6], [5.1, 1.47, 0.65], [1.35, 1.81, -2.2], [-2.46, -1.24, -0.25], [0.98, -0.99, -2.01], [-0.33, -8.08, 7.01], [1.49, 0.45, 3.23], [5.93, 3.21, -0.49], [0.49, -1.07, 0.25], [-5.86, 7.61, 1.14], [0.68, 0.03, 1.16], [-0.15, 1.19, -3.42], [-0.43, -0.83, -0.7], [-0.59, -1.66, 2.15], [-0.46, -3.87, -0.63]],
 "positions": [[2.35, 0.37, 1.45], [1.42, 1.47, 1.7], [1.54, 1.95, 3.2], [1.44, 2.5, 0.7], [-0.19, 0.84, 1.73], [-0.48, -0.39, 2.3], [-0.64, -0.3, 1.14], [-0.8, -0.92, -0.25], [-1.3, -2.2, -0.52], [-1.55, -2.66, -1.8], [-1.5, -1.77, -2.82], [-1.81, -2.45, -4.15], [-1.68, -3.71, -4.3], [-1.19, -1.73, -5.18], [-3.26, -2.23, -4.46], [-1.33, -0.56, -2.68], [-0.87, -0.19, -1.3], [2.23, -0.05, 0.51], [3.2, 0.83, 1.28], [2.16, -0.44, 2.33], [2.64, 2.49, 3.34], [0.82, 2.76, 3.69], [1.48, 1.35, 3.88], [1.1, 2.18, -0.48], [2.24, 3.02, 0.73], [0.66, 3.32, 0.86], [-0.78, 1.53, 1.85], [-0.92, -1.04, 3.02], [-1.35, -2.87, 0.54], [-1.74, -3.7, -1.86], [-1.2, 0.2, -3.57], [-0.66, 1.09, -1.14]]}

Bond to hydrogen, length, relaxed length, force on H away from its neighbour:
C1–H18 1.04 1.09 2.10
C1–H19 0.98 1.09 4.99
C1–H20 1.21 1.09 -3.02
C3–H21 1.23 1.09 -2.77
C3–H22 1.19 1.10 -2.10
C3–H23 0.91 1.09 10.60
C4–H24 1.27 1.08 -3.52
C4–H25 0.95 1.10 6.70
C4–H26 1.14 1.09 -1.07
C5–H27 0.92 1.09 9.66
C6–H28 1.07 1.07 0.48
C9–H29 1.25 1.09 -3.52
C10–H30 1.06 1.08 0.93
C16–H31 1.18 1.07 -2.76
C17–H32 1.31 1.08 -3.94

CSCN(C=O)CC(=O)O:

Energy above the relaxed shape: 1.85 eV

{"atoms": ["C", "S", "C", "N", "C", "O", "C", "C", "O", "O", "H", "H", "H", "H", "H", "H", "H", "H", "H"],
 "forces": [[3.45, 3.36, 2.36], [-0.95, 1.12, -0.57], [4.9, -0.37, 0.69], [0.15, -0.71, -2.76], [-0.18, -0.04, 7.0], [0.41, -0.24, -5.09], [-0.29, 0.65, 2.16], [-0.79, -5.76, -1.19], [1.22, 6.21, 2.0], [-4.28, 2.74, -1.6], [-2.02, -1.45, -0.8], [-0.34, -1.07, -0.05], [-0.34, -0.85, -1.58], [-2.48, 1.17, 1.16], [-2.19, -1.67, -0.8], [-0.06, 0.31, -0.47], [-0.04, 0.36, -0.24], [0.84, -0.26, -0.8], [2.98, -3.5, 0.59]],
 "positions": [[-1.74, 1.51, -1.87], [-0.08, 0.77, -2.17], [-0.23, -0.61, -1.11], [-0.26, -0.3, 0.33], [-1.42, -0.56, 0.95], [-1.57, -0.4, 2.25], [0.88, 0.27, 0.95], [2.01, -0.71, 1.2], [1.89, -1.97, 0.82], [3.08, -0.2, 1.88], [-2.5, 0.9, -2.16], [-1.7, 2.52, -2.35], [-1.76, 1.81, -0.75], [0.76, -1.26, -1.41], [-1.08, -1.14, -1.29], [-2.19, -1.09, 0.41], [1.28, 1.09, 0.37], [0.48, 0.65, 1.93], [3.64, -0.9, 1.99]]}

Bond to hydrogen, length, relaxed length, force on H away from its neighbour:
C1–H11 1.02 1.09 2.61
C1–H12 1.12 1.09 -0.96
C1–H13 1.16 1.09 -1.74
C3–H14 1.22 1.09 -2.92
C3–H15 1.02 1.09 2.84
C5–H16 1.08 1.10 0.13
C7–H17 1.08 1.09 0.39
C7–H18 1.12 1.09 -1.08
O10–H19 0.90 0.97 4.63

CP(C)CNC(=O)CS(C)(=O)=O:

Energy above the relaxed shape: 1.59 eV

{"atoms": ["C", "P", "C", "C", "N", "C", "O", "C", "S", "C", "O", "O", "H", "H", "H", "H", "H", "H", "H", "H", "H", "H", "H", "H", "H", "H"],
 "forces": [[-3.13, 3.08, 1.53], [0.49, 0.01, -0.72], [-2.73, -4.05, 0.84], [3.09, -2.19, -5.69], [1.38, -1.08, 1.12], [-4.98, 4.74, 0.28], [1.43, -1.71, -1.84], [0.15, -4.43, 2.07], [-0.44, 0.15, -3.52], [0.68, -0.43, 0.33], [1.47, -0.5, 2.4], [0.1, 0.4, -0.32], [0.47, 0.07, -0.26], [-0.16, -0.33, -0.15], [2.45, -2.72, -0.12], [1.44, 3.49, -1.83], [-0.08, 0.24, 0.24], [1.2, 0.6, 0.7], [0.46, 0.13, 0.43], [-2.59, 0.9, 5.07], [-0.49, 0.48, 0.53], [0.74, 1.77, 0.36], [-0.54, 0.65, -1.23], [0.05, -0.12, 0.25], [-0.73, 0.66, -0.19], [0.29, 0.17, -0.27]],
 "positions": [[-0.32, 1.15, -2.23], [-0.74, 1.65, -0.42], [-2.07, 2.87, -0.72], [-1.81, 0.24, 0.08], [-0.94, -0.96, 0.19], [-0.26, -1.3, 1.4], [-0.65, -0.71, 2.45], [0.78, -2.27, 1.33], [2.16, -1.84, 0.42], [2.6, -0.28, 1.04], [1.63, -1.62, -0.97], [3.15, -2.84, 0.7], [-1.27, 0.84, -2.68], [0.1, 2.05, -2.68], [0.36, 0.42, -2.14], [-1.7, 3.68, -1.15], [-2.5, 3.12, 0.25], [-2.92, 2.43, -1.35], [-2.55, 0.02, -0.73], [-2.3, 0.38, 0.9], [-0.46, -1.32, -0.65], [0.4, -3.28, 0.9], [1.14, -2.56, 2.37], [2.87, -0.36, 2.09], [1.78, 0.38, 0.91], [3.45, 0.04, 0.47]]}

Bond to hydrogen, length, relaxed length, force on H away from its neighbour:
C1–H13 1.10 1.10 -0.32
C1–H14 1.09 1.09 -0.27
C1–H15 1.00 1.10 3.63
C3–H16 0.99 1.09 4.19
C3–H17 1.09 1.09 0.30
C3–H18 1.15 1.09 -1.51
C4–H19 1.12 1.10 -0.64
C4–H20 0.97 1.09 5.75
N5–H21 1.03 1.01 -0.83
C8–H22 1.16 1.09 -1.91
C8–H23 1.14 1.09 -1.46
C10–H24 1.09 1.09 0.26
C10–H25 1.06 1.08 1.00
C10–H26 1.07 1.09 0.42

C[C@@H](O)C(O)O:

Energy above the relaxed shape: 0.79 eV

{"atoms": ["C", "C", "O", "C", "O", "O", "H", "H", "H", "H", "H", "H", "H", "H"],
 "forces": [[-0.16, -0.64, 0.87], [0.85, -1.51, 1.0], [-4.61, 4.87, -1.88], [0.04, 0.0, -0.13], [-0.05, 0.04, 0.02], [0.01, 0.06, -0.04], [-0.06, 0.04, 0.0], [0.12, -0.12, 0.05], [-0.05, 0.03, -0.01], [0.01, 0.19, -0.09], [3.84, -2.96, 0.22], [0.02, 0.02, 0.0], [0.04, -0.03, 0.02], [-0.01, 0.02, -0.02]],
 "positions": [[1.48, -0.51, 0.65], [0.35, 0.43, 0.35], [0.86, 1.08, -0.76], [-0.95, -0.29, 0.03], [-0.85, -1.07, -1.12], [-1.92, 0.73, -0.13], [1.66, -1.17, -0.2], [1.24, -1.13, 1.52], [2.38, 0.05, 0.87], [0.16, 1.09, 1.2], [0.0, 1.83, -0.94], [-1.24, -0.96, 0.84], [-0.34, -0.54, -1.75], [-2.7, 0.33, -0.52]]}

Bond to hydrogen, length, relaxed length, force on H away from its neighbour:
C1–H7 1.09 1.09 -0.03
C1–H8 1.09 1.09 0.08
C1–H9 1.08 1.08 -0.03
C2–H10 1.09 1.09 0.04
O3–H11 1.16 0.96 -4.81
C4–H12 1.09 1.09 -0.02
O5–H13 0.97 0.97 -0.01
O6–H14 0.96 0.96 0.01

O=C(Cc1ccc([N+](=O)[O-])cc1)C(F)(F)F:

Energy above the relaxed shape: 0.72 eV

{"atoms": ["O", "C", "C", "C", "C", "C", "C", "N", "O", "O", "C", "C", "C", "F", "F", "F", "H", "H", "H", "H", "H", "H"],
 "forces": [[-0.01, 0.06, -0.19], [0.47, -0.48, -0.1], [-0.01, 0.02, -0.01], [0.02, 0.02, 0.01], [-0.01, 0.0, -0.03], [0.02, -0.01, 0.02], [-0.01, 0.0, 0.0], [-0.02, 0.0, -0.02], [0.0, 0.0, 0.01], [0.02, 0.0, 0.0], [-0.01, -0.01, 0.05], [-0.03, 0.01, -0.06], [6.32, -4.4, -3.21], [-8.03, 6.12, 3.32], [0.22, -1.14, -0.17], [1.08, -0.25, 0.39], [0.0, 0.06, -0.01], [-0.02, -0.01, -0.01], [0.01, 0.0, 0.0], [-0.01, 0.01, -0.01], [0.0, 0.0, 0.0], [0.02, 0.0, 0.02]],
 "positions": [[-0.97, -2.22, 0.8], [-0.9, -1.45, 1.72], [-0.41, -0.02, 1.64], [0.04, 0.35, 0.26], [-0.89, 0.66, -0.72], [-0.49, 0.98, -2.01], [0.87, 0.98, -2.29], [1.3, 1.33, -3.65], [0.44, 1.59, -4.48], [2.51, 1.33, -3.88], [1.82, 0.68, -1.34], [1.4, 0.36, -0.06], [-1.34, -1.9, 3.13], [-2.23, -1.23, 3.51], [-1.73, -3.16, 3.15], [-0.32, -1.76, 4.0], [-1.23, 0.62, 1.98], [0.39, 0.09, 2.37], [-1.95, 0.65, -0.48], [-1.2, 1.23, -2.79], [2.87, 0.69, -1.61], [2.13, 0.11, 0.7]]}

Bond to hydrogen, length, relaxed length, force on H away from its neighbour:
C3–H17 1.09 1.09 0.03
C3–H18 1.09 1.09 -0.02
C5–H19 1.09 1.09 -0.01
C6–H20 1.08 1.08 0.02
C11–H21 1.08 1.08 0.00
C12–H22 1.08 1.08 0.03